**Bonds broken and formed (computed, isolated molecules, 298.15 K, bond dissociation enthalpies in kJ/mol, from a machine-learned potential, ±2 kJ/mol)**

NC(=O)c1nnon1 + CCl -> CC(N)=O + Clc1nnon1
Broken: C-C in NC(=O)c1nnon1 449.8, C-Cl in CCl 349.7
Formed: C-C in CC(N)=O 366.9, C-Cl in Clc1nnon1 421.8
ΔH = 799.5 - 788.7 = 10.8 kJ/mol

NC(=O)n1ccnc1 + C -> CC(N)=O + c1c[nH]cn1
Broken: C-N in NC(=O)n1ccnc1 346.2, C-H in C 438.0
Formed: C-C in CC(N)=O 366.9, N-H in c1c[nH]cn1 402.7
ΔH = 784.2 - 769.6 = 14.6 kJ/mol